# Effects of one substituent, computed (isolated molecules, 298.15 K, ±0.02 eV)

## Addition of methanol to the carbonyl group with CO

substituent: molecule; product; reaction enthalpy (eV)
methoxycarbonyl: COC(=O)C(O)C(=O)Cc1ccc(Cl)cc1; COC(=O)C(O)C(O)(Cc1ccc(Cl)cc1)OC; -0.523
H: O=C(CO)Cc1ccc(Cl)cc1; COC(O)(CO)Cc1ccc(Cl)cc1; -0.466
cyanomethyl: N#CCC(O)C(=O)Cc1ccc(Cl)cc1; COC(O)(Cc1ccc(Cl)cc1)C(O)CC#N; -0.437
bromo: O=C(Cc1ccc(Cl)cc1)C(O)Br; COC(O)(Cc1ccc(Cl)cc1)C(O)Br; -0.326
isopropenyl: C=C(C)C(O)C(=O)Cc1ccc(Cl)cc1; C=C(C)C(O)C(O)(Cc1ccc(Cl)cc1)OC; -0.305
silyl: O=C(Cc1ccc(Cl)cc1)C(O)[SiH3]; COC(O)(Cc1ccc(Cl)cc1)C(O)[SiH3]; -0.290

## Bond dissociation enthalpy

substituent: molecule; product; bond dissociation enthalpy (eV)
acetyl: CC(=O)CC(CO)c1ccncc1; CC(=O)CC(C[O])c1ccncc1 + [H]; 4.534
chloromethyl: OCC(CCCl)c1ccncc1; [O]CC(CCCl)c1ccncc1 + [H]; 4.562
nitro: O=[N+]([O-])CC(CO)c1ccncc1; [O]CC(C[N+](=O)[O-])c1ccncc1 + [H]; 4.577
H: CC(CO)c1ccncc1; CC(C[O])c1ccncc1 + [H]; 4.577
hydroxy: OCC(CO)c1ccncc1; [O]CC(CO)c1ccncc1 + [H]; 4.591
carboxymethyl: O=C(O)CCC(CO)c1ccncc1; [O]CC(CCC(=O)O)c1ccncc1 + [H]; 4.638
methylsulfonyl: CS(=O)(=O)CC(CO)c1ccncc1; CS(=O)(=O)CC(C[O])c1ccncc1 + [H]; 4.649

carbamoyl: N#CCc1ccc(C(N)=O)cc1; N#CCc1c[c]c(C(N)=O)cc1 + [H]; 4.780
tert-butyl: CC(C)(C)c1ccc(CC#N)cc1; CC(C)(C)c1[c]cc(CC#N)cc1 + [H]; 4.836
H: N#CCc1ccccc1; N#CCc1c[c]ccc1 + [H]; 4.869
methoxy: COc1ccc(CC#N)cc1; COc1[c]cc(CC#N)cc1 + [H]; 4.924
methoxycarbonyl: COC(=O)c1ccc(CC#N)cc1; COC(=O)c1[c]cc(CC#N)cc1 + [H]; 4.943
fluoro: N#CCc1ccc(F)cc1; N#CCc1c[c]c(F)cc1 + [H]; 5.011
nitro: N#CCc1ccc([N+](=O)[O-])cc1; N#CCc1c[c]c([N+](=O)[O-])cc1 + [H]; 5.026